Isomers, calculated (gas phase, 298.15 K, ±1.7 kJ/mol):

C9H11F3

| isomer | relative enthalpy (kJ/mol) |
| --- | --- |
| C=C(C)C1=CCC[C@H]1C(F)(F)F | 0.0 |
| C=CCC1=CCC[C@H]1C(F)(F)F | 22.1 |
| C#C[C@@H]1CC[C@@H](C(F)(F)F)CC1 | 59.8 |
| FC(F)(F)C1=CCC[C@H]1C1CC1 | 60.6 |
| C#CC[C@H]1CC[C@@H](C(F)(F)F)C1 | 79.8 |
| C=C(C)/C=C/[C@H]1C[C@@H]1C(F)(F)F | 95.0 |
| C=CC[C@H]1C[C@H]1/C=C/C(F)(F)F | 131.0 |
| C=CC/C(=C\C(F)(F)F)C1CC1 | 135.6 |

C12H14N2O3

| isomer | relative enthalpy (kJ/mol) |
| --- | --- |
| C=C[C@H](N/C=C\OC)c1ccc([N+](=O)[O-])cc1 | 0.0 |
| C=C[C@H](N/C=C/OC)c1ccc([N+](=O)[O-])cc1 | 9.9 |